**Calculated bond lengths and angles of C#CC[C@H](C)Cc1ccccc1 (gas phase, atoms numbered as in the SMILES, hydrogens last)**

bond: length (Å)
C1#C2: 1.206
C2-C3: 1.463
C3-C4: 1.536
C4-C5: 1.522
C4-C6: 1.533
C6-C7: 1.504
C7:C8: 1.396
C8:C9: 1.390
C9:C10: 1.391
C10:C11: 1.390
C11:C12: 1.392
C12:C7: 1.394
C1-H13: 1.061
C3-H14: 1.091
C3-H15: 1.091
C4-H16: 1.094
C5-H17: 1.090
C5-H18: 1.090
C5-H19: 1.090
C6-H20: 1.092
C6-H21: 1.092
C8-H22: 1.083
C9-H23: 1.081
C10-H24: 1.081
C11-H25: 1.081
C12-H26: 1.083

angle: value (degrees)
C1-C2-C3: 178.6
C2-C3-C4: 113.1
C3-C4-C5: 111.3
C3-C4-C6: 111.8
C5-C4-C6: 110.6
C4-C6-C7: 113.1
C6-C7-C8: 120.4
C6-C7-C12: 121.1
C8-C7-C12: 118.5
C7-C8-C9: 120.9
C8-C9-C10: 120.1
C9-C10-C11: 119.6
C10-C11-C12: 120.1
C11-C12-C7: 120.8